## Deprotonation enthalpies of C1COCNC2COCCC2C1, computed (isolated molecules, 298.15 K, from a machine-learned potential, ±0.02 eV)

ion formed: atom, deprotonation enthalpy (eV)
- C1COC[N-]C2COCCC2C1: N, 16.079